Calculated positions (Å), relaxed molecules. Atoms in no particular order

atom x y z
C1 -1.538 1.970 0.115
C2 -2.591 2.594 0.778
H3 -2.526 3.645 1.022
H4 0.173 -3.150 -1.367
C5 0.428 -0.850 0.134
H6 0.169 0.650 -1.402
H7 -4.543 2.351 1.640
C8 -3.801 0.517 0.803
C9 3.331 -0.074 0.245
C10 -2.746 -0.101 0.141
C11 1.007 0.076 1.168
H12 -4.682 -0.053 1.063
H13 2.632 1.084 2.003
H14 2.314 0.034 -1.655
H15 3.438 -1.298 -1.542
H16 0.319 0.489 1.895
C17 -3.724 1.868 1.126
C18 -0.447 -0.080 -0.877
H19 -0.230 -1.562 0.645
H20 1.941 -2.344 0.208
H21 -0.656 2.538 -0.149
C22 2.296 0.419 1.216
H23 3.986 -0.788 0.755
C24 -1.602 0.616 -0.209
O25 1.443 -2.514 -2.786
C26 2.700 -0.730 -0.978
H27 -0.834 -0.775 -1.625
C28 1.021 -2.497 -1.655
H29 -2.814 -1.152 -0.114
C30 1.562 -1.639 -0.545
H31 3.971 0.755 -0.059

SMILES: O=C[C@H]1CCC=C[C@H]1Cc1ccccc1

---

atom x y z
H1 -0.133 1.650 -1.962
C2 0.783 -0.756 1.327
Cl3 -0.427 -1.739 -0.883
S4 2.126 -1.964 1.373
H5 -1.545 0.596 -1.965
H6 -1.662 2.226 -1.303
H7 1.467 -2.937 0.736
C8 -1.015 1.356 -1.394
C9 0.345 -0.335 -0.063
C10 -0.624 0.834 -0.021
H11 -0.072 -1.118 1.896
H12 1.182 0.122 1.840
H13 -0.133 1.627 0.548
H14 1.216 -0.097 -0.671
H15 -1.510 0.535 0.542

SMILES: CC[C@H](Cl)CS

---

atom x y z
H1 2.169 2.674 -0.513
H2 1.554 0.396 0.213
C3 -0.906 3.318 0.759
H4 -2.194 -1.300 2.297
H5 -1.590 4.139 0.915
H6 -1.523 -1.089 -0.555
C7 0.663 -4.334 -1.031
O8 -0.146 -3.234 -0.995
C9 -1.248 2.033 1.175
C10 0.431 -5.102 -2.294
H11 0.573 -4.448 -3.153
C12 -0.711 -0.432 1.403
O13 1.434 -4.618 -0.158
F14 0.591 5.001 -1.673
C15 -0.368 0.978 0.979
C16 -0.042 -2.423 0.112
C17 0.691 4.910 -0.337
C18 1.213 2.492 -0.044
H19 -2.197 1.852 1.656
C20 0.865 1.217 0.368
C21 0.320 3.544 0.153
H22 0.088 -0.794 2.061
H23 -0.596 -5.459 -2.317
F24 1.957 5.222 -0.029
F25 -0.091 5.864 0.175
H26 0.694 -2.733 0.841
H27 1.119 -5.938 -2.337
O28 -1.941 -0.393 2.112
C29 -0.806 -1.342 0.217

SMILES: CC(=O)O/C=C/[C@H](O)c1ccc(C(F)(F)F)cc1